Bond lengths and angles (calculated, isolated molecules, atoms numbered as in the SMILES, hydrogens last):

**C=C[C@@H]1Nc2ncoc2C[C@H](OC)N1**

bond: length (Å)
C1=C2: 1.331
C2-C3: 1.504
C3-N4: 1.459
N4-C5: 1.389
C5:N6: 1.388
N6:C7: 1.290
C7:O8: 1.342
O8:C9: 1.382
C9-C10: 1.481
C10-C11: 1.521
C11-O12: 1.403
O12-C13: 1.415
C11-N14: 1.448
N14-C3: 1.445
C9:C5: 1.358

angle: value (degrees)
C1-C2-C3: 125.8
C2-C3-N4: 110.2
C2-C3-N14: 108.5
N4-C3-N14: 113.4
C3-N4-C5: 117.3
N4-C5-N6: 119.8
N4-C5-C9: 130.5
N6-C5-C9: 109.6
C5-N6-C7: 103.9
N6-C7-O8: 115.2
C7-O8-C9: 104.6
O8-C9-C10: 118.4
O8-C9-C5: 106.7
C10-C9-C5: 134.8

**C=C[C@@H]1O[C@@](C#Cc2ccccn2)(C(F)(F)F)CC[C@H]1CN**

bond: length (Å)
C1=C2: 1.332
C2-C3: 1.503
C3-O4: 1.441
O4-C5: 1.414
C5-C6: 1.472
C6#C7: 1.207
C7-C8: 1.434
C8:C9: 1.398
C9:C10: 1.386
C10:C11: 1.388
C11:C12: 1.391
C12:N13: 1.333
C5-C14: 1.537
C14-F15: 1.335
C14-F16: 1.328
C14-F17: 1.334
C5-C18: 1.532
C18-C19: 1.521
C19-C20: 1.528
C20-C21: 1.528
C21-N22: 1.460
C20-C3: 1.529
N13:C8: 1.341

angle: value (degrees)
C1-C2-C3: 122.0
C2-C3-O4: 113.3
C2-C3-C20: 112.9
O4-C3-C20: 110.9
C3-O4-C5: 117.5
O4-C5-C6: 112.2
O4-C5-C14: 103.2
O4-C5-C18: 112.3
C6-C5-C14: 108.1
C6-C5-C18: 110.9
C14-C5-C18: 109.7
C5-C6-C7: 179.0
C6-C7-C8: 174.6
C7-C8-C9: 119.0

**C=C[C@@H]1O[C@](C#Cc2ccccn2)(C(F)(F)F)CC[C@H]1CN**

bond: length (Å)
C1=C2: 1.331
C2-C3: 1.494
C3-O4: 1.429
O4-C5: 1.411
C5-C6: 1.471
C6#C7: 1.207
C7-C8: 1.435
C8:C9: 1.398
C9:C10: 1.386
C10:C11: 1.388
C11:C12: 1.391
C12:N13: 1.333
C5-C14: 1.533
C14-F15: 1.336
C14-F16: 1.328
C14-F17: 1.333
C5-C18: 1.531
C18-C19: 1.522
C19-C20: 1.528
C20-C21: 1.525
C21-N22: 1.466
C20-C3: 1.534
N13:C8: 1.340

angle: value (degrees)
C1-C2-C3: 124.9
C2-C3-O4: 107.8
C2-C3-C20: 112.9
O4-C3-C20: 109.9
C3-O4-C5: 113.7
O4-C5-C6: 111.4
O4-C5-C14: 104.4
O4-C5-C18: 110.3
C6-C5-C14: 109.3
C6-C5-C18: 110.7
C14-C5-C18: 110.5
C5-C6-C7: 174.9
C6-C7-C8: 176.0
C7-C8-C9: 118.9

**C=C[C@@H]1O[C@@H](C(N)=O)CCC[C@@H](S)[C@H]1C#N**

bond: length (Å)
C1=C2: 1.331
C2-C3: 1.500
C3-O4: 1.426
O4-C5: 1.426
C5-C6: 1.527
C6-N7: 1.348
C6=O8: 1.217
C5-C9: 1.520
C9-C10: 1.527
C10-C11: 1.537
C11-C12: 1.534
C12-S13: 1.820
C12-C14: 1.545
C14-C15: 1.466
C15#N16: 1.156
C14-C3: 1.539

angle: value (degrees)
C1-C2-C3: 122.6
C2-C3-O4: 112.3
C2-C3-C14: 112.8
O4-C3-C14: 109.8
C3-O4-C5: 116.3
O4-C5-C6: 111.2
O4-C5-C9: 110.0
C6-C5-C9: 109.9
C5-C6-N7: 115.3
C5-C6-O8: 120.1
N7-C6-O8: 124.5
C5-C9-C10: 114.7
C9-C10-C11: 114.4
C10-C11-C12: 116.2

**C=C[C@@H]1O[C@@H](C(N)=O)CCC[C@H](S)[C@H]1C#N**

bond: length (Å)
C1=C2: 1.331
C2-C3: 1.500
C3-O4: 1.417
O4-C5: 1.421
C5-C6: 1.523
C6-N7: 1.350
C6=O8: 1.217
C5-C9: 1.521
C9-C10: 1.524
C10-C11: 1.534
C11-C12: 1.545
C12-S13: 1.828
C12-C14: 1.549
C14-C15: 1.467
C15#N16: 1.157
C14-C3: 1.557

angle: value (degrees)
C1-C2-C3: 123.1
C2-C3-O4: 112.4
C2-C3-C14: 110.8
O4-C3-C14: 112.5
C3-O4-C5: 115.5
O4-C5-C6: 112.9
O4-C5-C9: 107.6
C6-C5-C9: 110.1
C5-C6-N7: 115.1
C5-C6-O8: 120.3
N7-C6-O8: 124.5
C5-C9-C10: 111.5
C9-C10-C11: 115.3
C10-C11-C12: 117.4